Computed enthalpies of isomers (isolated molecules, 298.15 K):

**C7H14N2S (±0.009 eV)**

isomer                    relative enthalpy (eV)
C1CN[C@@H]2CNCS[C@H]2C1   0.000
C1CN[C@@H]2CNCS[C@@H]2C1  0.158

**C4H6N4O3 (±0.02 eV)**

isomer                           relative enthalpy (eV)
COC(=O)COc1nn[nH]n1              0.000
N#CCNC(=O)NC[N+](=O)[O-]         0.750
N#CCNC(=O)[C@@H](N)[N+](=O)[O-]  1.002
CN(C[N+](=O)[O-])c1nnco1         2.113

**C15H16N3O3PS2 (±0.015 eV)**

isomer                                             relative enthalpy (eV)
C[P@@](CS(N)(=O)=O)O[C@H](c1ccccc1)c1cccc2snnc12   0.000
C[P@@](CS(N)(=O)=O)O[C@@H](c1ccccc1)c1cccc2snnc12  0.087

**C5H10ClN (±0.007 eV)**

isomer                relative enthalpy (eV)
CC[C@@H]1N[C@H]1CCl   0.000
CC[C@@H]1N[C@@H]1CCl  0.113

**C10H9ClO2S (±0.03 eV)**

isomer                             relative enthalpy (eV)
CSC(=O)CC(=O)c1ccc(Cl)cc1          0.000
COC(=O)CC(=S)c1ccc(Cl)cc1          0.388
O=C(CS)C(=O)Cc1ccc(Cl)cc1          0.455
O=S1(=O)CCC=C1c1ccc(Cl)cc1         0.807
C[S@@](=O)C(=C=O)Cc1ccc(Cl)cc1     1.748
CS(=O)(=O)C1=C[C@@H]1c1ccc(Cl)cc1  3.034

**C13H28N4O4S3 (±0.015 eV)**

isomer                                                                relative enthalpy (eV)
CCOC[C@@H](NC(C)=O)[C@@H]1[C@@H](SC)[C@@H](CN)CN1[C@@H](S)S(N)(=O)=O  0.000
CCOC[C@@H](NC(C)=O)[C@@H]1[C@@H](SC)[C@H](CN)CN1[C@@H](S)S(N)(=O)=O   0.085
CCOC[C@@H](NC(C)=O)[C@@H]1[C@H](SC)[C@H](CN)CN1[C@H](S)S(N)(=O)=O     0.140
CCOC[C@@H](NC(C)=O)[C@H]1[C@@H](SC)[C@@H](CN)CN1[C@H](S)S(N)(=O)=O    0.390

**C7H14O3S (±0.009 eV)**

isomer                           relative enthalpy (eV)
C[C@@H]1CCC[C@@H](S(C)(=O)=O)O1  0.000
C[C@@H]1CCC[C@H](S(C)(=O)=O)O1   0.010

**C11H15NO3 (±0.011 eV)**

isomer                                       relative enthalpy (eV)
C#C[C@@H]1CC[C@H](C(=O)O)[C@H](NC(C)=O)C1    0.000
C#C[C@@H]1CC[C@@H](C(=O)O)[C@@H](NC(C)=O)C1  0.003
C#C[C@@H]1CC[C@@H](C(=O)O)[C@H](NC(C)=O)C1   0.038
C#C[C@@H]1CC[C@H](C(=O)O)[C@@H](NC(C)=O)C1   0.067